Distorted molecules: calculated positions (Å) and forces (kcal/mol/Å, ±0.2); atoms in the order of the SMILES, hydrogens last

**CC(=O)N[C@@H](O)CC(=O)CN**

Energy above the relaxed shape: 94.8 kcal/mol

atom x y z Fx Fy Fz
C1 -2.244 2.134 -2.221 117.3 114.8 121.1
C2 -2.043 1.607 -0.676 3.4 -96.7 11.1
O3 -3.009 1.257 0.119 81.2 53.0 -69.8
N4 -0.684 1.068 -0.380 -130.8 100.5 -29.2
C5 -0.518 0.536 0.903 118.6 -42.4 -98.5
O6 -1.181 -0.600 0.953 60.7 -123.6 18.7
C7 1.047 0.233 1.012 -92.6 -60.4 66.9
C8 1.379 -0.699 -0.048 22.9 -23.2 7.8
O9 1.504 -0.365 -1.188 1.0 27.0 -47.8
C10 1.608 -2.115 0.278 93.6 -39.8 -30.7
N11 2.621 -2.235 1.429 38.7 199.9 -147.9
H12 -1.256 2.380 -2.776 -40.8 -28.5 19.4
H13 -2.643 3.162 -2.009 3.2 -15.6 -8.4
H14 -2.982 1.646 -2.620 -82.9 -73.1 -61.4
H15 -0.026 1.130 -1.111 23.8 -1.4 -7.4
H16 -0.827 1.046 1.662 -34.3 101.5 94.9
H17 -2.065 -0.458 0.934 -95.5 21.3 -3.2
H18 1.164 -0.215 2.022 2.0 -0.9 -17.8
H19 1.610 1.055 1.018 44.5 79.7 -10.4
H20 0.720 -2.530 0.557 -56.1 -26.3 29.3
H21 1.844 -2.666 -0.787 -0.4 28.8 60.8
H22 3.658 -1.920 1.114 -79.8 -29.4 20.7
H23 2.639 -3.008 1.865 2.4 -165.3 81.7

**C=C[C@@H](S/C=C/OC(C)=O)C(=O)O**

Energy above the relaxed shape: 7.5 kcal/mol

atom x y z Fx Fy Fz
C1 -0.422 -2.261 -2.671 0.2 0.5 0.1
C2 -0.134 -1.073 -2.144 -0.9 -0.7 2.5
C3 -0.998 0.127 -2.335 -11.1 -2.4 -11.7
S4 -2.012 0.596 -0.908 58.0 9.2 48.5
C5 -0.537 0.848 0.304 -41.5 -6.7 -19.2
C6 -0.488 0.130 1.425 -8.3 0.8 -7.0
O7 0.485 0.413 2.354 2.7 -0.3 -0.3
C8 0.536 -0.389 3.460 -0.8 -1.9 -0.2
C9 1.637 0.061 4.366 0.5 -0.1 0.0
O10 -0.210 -1.309 3.645 0.9 1.1 -0.1
C11 -0.214 1.331 -2.795 -0.1 1.5 1.8
O12 0.886 1.624 -2.404 -0.9 -0.5 -0.7
O13 -0.903 2.071 -3.681 0.3 -0.4 0.1
H14 0.218 -3.115 -2.504 0.2 0.1 -0.1
H15 -1.306 -2.412 -3.276 -0.3 0.1 -0.1
H16 0.753 -0.930 -1.543 0.3 0.1 0.4
H17 -1.805 -0.071 -3.038 5.1 -2.6 -9.4
H18 0.193 1.617 0.093 -4.1 1.0 -5.1
H19 -1.172 -0.663 1.683 0.1 0.5 0.6
H20 1.434 1.074 4.705 0.0 0.3 0.1
H21 2.577 0.077 3.820 -0.4 0.0 0.2
H22 1.702 -0.611 5.214 -0.2 0.1 -0.1
H23 -0.353 2.840 -3.878 0.1 0.2 -0.2

**C=C[C@@H](C(=O)OC)[S@](C)=O**

Energy above the relaxed shape: 148.3 kcal/mol

atom x y z Fx Fy Fz
C1 2.494 0.143 2.042 -251.6 157.1 -315.5
C2 1.384 -0.240 1.124 75.3 -34.8 126.1
C3 0.601 0.596 0.177 1.4 -106.2 6.4
C4 -0.086 -0.520 -0.927 216.6 399.8 -27.0
O5 -0.555 -1.446 -0.720 -188.5 -357.3 97.9
O6 0.189 0.025 -2.082 -19.1 20.6 -42.7
C7 -0.597 -0.631 -3.095 1.7 64.6 -68.2
S8 -0.615 1.465 1.046 -28.4 147.4 -136.1
C9 -1.512 0.269 1.695 -29.4 86.0 198.5
O10 -1.512 2.110 -0.286 54.1 -46.2 95.0
H11 2.892 1.055 1.826 28.4 56.1 -1.1
H12 2.844 -0.408 2.606 134.5 -222.6 222.6
H13 1.007 -1.267 1.389 3.4 23.7 -14.4
H14 1.377 1.183 -0.168 12.5 46.9 -40.0
H15 -0.174 -1.600 -3.142 -16.8 -29.9 -8.3
H16 -0.390 -0.081 -4.104 4.1 -22.4 43.3
H17 -1.700 -0.424 -3.011 25.8 -22.2 16.2
H18 -2.484 0.816 2.136 50.3 -30.1 -21.1
H19 -0.871 -0.084 2.580 -26.9 4.6 -22.6
H20 -1.752 -0.448 1.141 -47.5 -135.4 -109.0

**C=C[C@@H](Br)O/C=C/OC(F)(F)F**

Energy above the relaxed shape: 23.4 kcal/mol

atom x y z Fx Fy Fz
C1 -2.848 -1.632 1.693 -16.7 -25.9 -6.8
C2 -1.979 -0.737 2.033 63.8 70.0 -0.3
C3 -1.038 -0.095 1.030 0.1 -32.1 -65.1
Br4 -1.665 1.744 0.655 2.5 -0.2 4.0
O5 0.298 -0.113 1.439 -97.2 -19.0 93.4
C6 1.278 0.054 0.652 39.9 16.6 -51.6
C7 1.188 0.399 -0.601 25.3 24.0 -82.2
O8 2.457 0.531 -1.342 -43.1 -0.9 16.8
C9 2.344 0.923 -2.646 -119.4 -3.4 72.9
F10 1.698 2.154 -2.719 19.0 -33.2 -7.6
F11 3.483 0.986 -3.096 84.0 9.1 -54.3
F12 1.553 0.037 -3.331 18.6 22.2 2.5
H13 -2.936 -1.993 0.687 0.7 -4.2 -5.4
H14 -3.452 -2.050 2.452 -18.7 -8.7 9.4
H15 -1.875 -0.211 2.987 -7.1 -18.1 0.6
H16 -1.087 -0.600 -0.038 -2.1 18.7 48.8
H17 2.205 -0.043 1.113 33.8 -8.0 15.4
H18 0.286 0.681 -1.167 16.6 -7.0 9.3